Heats of reaction (calculated, gas phase, 298.15 K, ±0.02 eV):

reaction: type; reaction enthalpy (eV)
CC(C)CC(O)=CC=O + Cl ⇌ CC(C)CC(O)C(Cl)C=O: addition of hydrogen chloride to the C=C bond; 0.190
CC(C)CC(O)=CC=O + O ⇌ CC(C)CC(O)C(O)C=O: addition of water to the C=C bond; 0.340
CC(C)CC(O)=CC=O + ClCl ⇌ CC(CCl)CC(O)=CC=O + Cl: chlorination of a saturated carbon; -1.105
CC(C)CC(O)=CC=O + Br ⇌ CC(C)CC(O)C(Br)C=O: addition of hydrogen bromide to the C=C bond; 0.113
CC(C)CC(O)=CC=O + C#N ⇌ CC(C)CC(O)=CC(O)C#N: addition of hydrogen cyanide to the carbonyl group; -0.003
CC(C)CC(O)=CC=O + [H][H] ⇌ CC(C)CC(O)CC=O: hydrogenation of the C=C bond; -0.543
CC(C)CC(O)=CC=O + CN ⇌ CN=CC=C(O)CC(C)C + O: imine formation with methylamine; -0.164
CC(C)CC(O)=CC=O + Br ⇌ CC(C)CC(O)(Br)CC=O: addition of hydrogen bromide to the C=C bond; -0.074
CC(O)=CB(O)O + BrBr ⇌ CC(O)(Br)C(Br)B(O)O: addition of bromine to the C=C bond; -0.880
CC(O)=CB(O)O + Cl ⇌ CC(O)C(Cl)B(O)O: addition of hydrogen chloride to the C=C bond; -0.024
CC(O)=CB(O)O + Br ⇌ CC(O)C(Br)B(O)O: addition of hydrogen bromide to the C=C bond; -0.159
CC(O)=CB(O)O + ClCl ⇌ OB(O)C=C(O)CCl + Cl: chlorination of a saturated carbon; -1.075
CC(O)=CB(O)O + Br ⇌ CC(O)(Br)CB(O)O: addition of hydrogen bromide to the C=C bond; -0.439
CC(O)=CB(O)O + [H][H] ⇌ CC(O)CB(O)O: hydrogenation of the C=C bond; -0.763
CC(O)=CB(O)O + O ⇌ CC(O)(O)CB(O)O: addition of water to the C=C bond; -0.441
CC(O)=CB(O)O + O ⇌ CC(O)C(O)B(O)O: addition of water to the C=C bond; 0.143